# Computed geometry (isolated molecules, Å, at the energy minimum)

## CC(=O)Oc1ccc2cccc(O)c2c1, C12H10O3

25
CC(=O)Oc1ccc2cccc(O)c2c1 C12H10O3
C 1.2120 2.3797 -2.1315
C -1.1701 -0.3524 1.3123
C -0.1301 -1.0565 0.6567
H -1.7913 -2.5252 3.8508
H -1.3099 2.3626 -0.7520
C -1.5851 0.8920 0.7750
C 0.0396 0.6947 -0.9735
O 0.5982 1.1640 -2.1597
C -1.7672 -0.9002 2.4746
C 0.4736 -0.5099 -0.5004
C -0.3066 -2.8188 2.3175
H 2.2294 3.6813 -3.4607
H -2.3803 1.4331 1.2698
H -2.5589 -0.3523 2.9666
H 0.9368 2.7123 -4.2141
C 1.7488 2.7105 -3.4902
C -1.3400 -2.1059 2.9631
C 0.2823 -2.3059 1.1900
O 1.2999 3.0604 -1.1491
H 1.2655 -1.0416 -1.0048
H 0.0220 -3.7724 2.7115
O 1.2830 -2.9440 0.5177
C -0.9979 1.4121 -0.3470
H 1.4856 -3.7643 0.9724
H 2.4607 1.9465 -3.7950

Rotational constants (GHz): 1.440, 0.346, 0.292

## C#CC/C(O)=C/C(=O)COC, C8H10O3

21
C#CC/C(O)=C/C(=O)COC C8H10O3
H -0.6427 0.4082 -2.1316
H 2.5336 0.6566 0.8511
C 1.1487 -2.1780 1.3026
H -2.3832 0.6210 -2.4098
H -1.2533 1.9317 -2.8186
H -2.2329 -3.6117 0.6946
C 1.2986 -0.7314 0.9303
C -1.4684 1.1245 -2.1132
H -0.8870 2.9233 0.5221
C 0.5729 1.4408 0.1519
H 1.4128 -2.2755 2.3575
O -1.6809 1.6397 -0.8136
O 1.6936 1.9521 0.2875
O 2.5392 -0.3036 1.1089
C -1.2697 -3.1989 0.8638
H -0.6968 -0.3309 0.3499
C 0.2974 0.0640 0.4701
C -0.5591 2.3302 -0.3326
C -0.1763 -2.7357 1.0631
H -0.1476 3.0146 -1.0810
H 1.9012 -2.7408 0.7472

Rotational constants (GHz): 1.364, 0.767, 0.521

## C#CC/C(O)=C\C(=O)COC, C8H10O3

21
C#CC/C(O)=C\C(=O)COC C8H10O3
H 0.8993 -2.4006 -0.2867
C 0.2687 -1.9279 -1.0390
O -0.2114 -1.1882 1.5769
C 0.5880 -3.0574 -3.4311
C 0.5162 0.3871 -0.0460
H 1.0177 -0.6717 -2.9314
H 1.0102 0.9312 2.9224
H 0.7146 -3.5102 -4.3835
O -0.0130 2.3476 1.9209
C 0.6002 -0.4519 -1.0994
C -1.3160 2.6678 1.4777
H -0.7482 -2.0506 -0.6683
H -2.0396 2.5571 2.2898
C 0.0907 -0.0403 1.2767
H -1.2980 3.7026 1.1495
C 0.4304 -2.5847 -2.3331
H -0.7469 0.7716 3.0560
C 0.0716 1.0208 2.3741
O 1.0070 0.0418 -2.2783
H -1.6236 2.0326 0.6423
H 0.7821 1.4234 -0.1894

Rotational constants (GHz): 2.590, 0.515, 0.457

## CC(=O)[C@@]12CC[C@]1(C(=O)C[C@@H](C)c1cc(N)[nH]n1)COO2, C14H19N3O4

40
CC(=O)[C@@]12CC[C@]1(C(=O)C[C@@H](C)c1cc(N)[nH]n1)COO2 C14H19N3O4
H 3.3262 0.1242 -3.1489
H 0.0291 -2.7310 1.7094
H 2.6185 -1.3052 -2.4096
C -2.6547 -2.2705 2.1351
O 0.6569 -1.9060 -0.7618
C 1.3533 2.0522 -0.0216
H -0.2090 -1.0659 2.2700
N -2.7591 1.5845 0.4825
C 1.5061 0.4890 -2.1199
O 3.6860 0.5758 0.7383
N -2.1679 2.4401 -1.6758
C 2.8013 -0.4693 1.1080
C -0.3053 -1.7339 1.4125
C -1.7836 -1.7994 0.9809
C 0.5925 -1.2826 0.2778
H 2.7993 -0.4933 2.1967
H -0.2491 1.1567 1.2311
H -2.6194 -1.5559 2.9558
C 1.4566 -0.0670 0.5071
C 2.3865 -0.3922 -2.9523
O 0.4776 0.9749 -2.5408
H 0.5714 2.5166 -0.6166
H -3.0444 2.6963 -2.1062
H 3.1459 -1.4198 0.6940
H -3.0933 2.4484 0.8677
H -2.3144 -3.2398 2.4986
H 1.2577 1.4391 2.1264
N -2.7108 0.4747 1.2555
H 1.8803 -0.6190 -3.8852
C -2.2917 1.3815 -0.7702
H -1.4947 -0.4561 -1.6726
C 0.8344 1.1939 1.1537
O 3.3734 0.7401 -0.6780
C -1.9174 0.0575 -0.8288
H -1.8445 -2.5103 0.1550
C 1.9567 0.8111 -0.7006
H -1.4920 2.1995 -2.3881
H -3.6926 -2.3624 1.8203
C -2.1857 -0.4526 0.4591
H 2.1197 2.7760 0.2416

Rotational constants (GHz): 0.474, 0.287, 0.236

## CC(=O)[C@@]12CC[C@]1(C(=O)C[C@H](C)c1cc(N)[nH]n1)COO2, C14H19N3O4

40
CC(=O)[C@@]12CC[C@]1(C(=O)C[C@H](C)c1cc(N)[nH]n1)COO2 C14H19N3O4
C -1.2579 0.0105 0.5704
H 1.2043 -0.7688 -4.0404
O -1.4900 1.8910 3.1726
H -0.6559 1.4444 -1.4486
O -0.1139 3.3065 0.2731
C 1.1882 0.6083 1.4312
C -0.1801 2.3164 1.2764
N -0.1578 -1.2930 -2.6057
H -1.2079 -4.2701 -1.2639
H 0.9893 -0.1502 2.1850
N 1.0915 -1.1027 -3.1016
C -1.0965 -1.4768 0.7843
H -2.0262 -1.9215 -1.0955
C 0.2587 1.4058 -0.8564
O -2.3533 0.4843 0.3516
O 0.8022 2.7132 -0.6963
C 2.0610 -1.5244 -2.2610
H 1.0599 2.0909 3.0962
N 3.4037 -1.4690 -2.6325
C 1.4214 -2.0182 -1.1452
H -0.2741 -4.0622 0.2179
C 0.0400 -1.8541 -1.4208
H -2.0282 4.4627 1.5081
H -2.8456 3.1272 0.7128
H 1.0266 0.8211 -1.3586
H 4.0066 -1.8269 -1.9096
H -0.1712 -1.7108 1.3103
C -1.1656 -3.7333 -0.3177
H -2.0379 -4.0046 0.2758
C -0.0469 0.9209 0.5596
H -1.9382 -1.8064 1.3932
H 3.7069 -0.5438 -2.8985
C -1.1267 -2.2266 -0.5589
H 2.0844 0.3393 0.8747
C -1.4096 2.5227 2.1415
H 1.9302 2.6921 1.6504
C 1.1441 2.0370 2.0150
H -3.2584 3.5216 2.4062
H 1.8849 -2.4287 -0.2650
C -2.4621 3.4763 1.6703

Rotational constants (GHz): 0.531, 0.237, 0.198

## CN(C)/C=N/OC(=O)CF, C5H9FN2O2

19
CN(C)/C=N/OC(=O)CF C5H9FN2O2
H 2.0247 0.7938 2.1960
H 2.6000 2.0826 -0.4102
H -0.4409 1.6828 -1.0180
H -1.8282 -2.2060 0.6426
H -0.6810 -2.7616 -0.5812
C 1.4604 0.3020 1.4077
F -2.4655 -3.6929 -0.5548
O -1.6163 -0.2899 -1.2903
C -2.2413 -1.4929 -1.3406
C -0.0775 0.9293 -0.3269
H 1.1759 3.1379 -0.4087
H 2.1260 -0.3633 0.8499
N -0.5586 -0.2636 -0.3245
N 0.8777 1.3150 0.5529
C -1.7298 -2.5514 -0.3842
H 0.6686 -0.2975 1.8476
H 2.1040 2.9106 1.0763
O -3.1385 -1.6520 -2.1113
C 1.7404 2.4170 0.1777

Rotational constants (GHz): 3.266, 0.552, 0.478